Tautomeric equilibria (calculated, isolated molecules, 298.15 K, from a machine-learned potential, ±0.3 kcal/mol)

tautomer A: tautomer B, ΔH (A to B) (kcal/mol), ΔG (A to B) (kcal/mol)
O=CCC1CO1: OC=CC1CO1, 3.9, 4.8
O=CCCCO: OC=CCCO, 6.1, 6.8